## Computed conformers (isolated molecules, atoms numbered as in the SMILES, hydrogens last, machine-learned potential, ±0.1 kcal/mol)

### O/N=C/N[C@H]1C[C@H]2OCCC[C@@]23CCCN[C@H]13

| conformer | shape | energy above the lowest (kcal/mol) |
| --- | --- | --- |
| 1 | H18-O1-N2-C3 177°; N2-C3-N4-C5 16°; C3-N4-C5-C6 164°; C6 on C7 equatorial; C13 on C12 axial; C17 on C12 equatorial; C11 on C12 axial; C7 on C12 equatorial; C5 on C17 equatorial | 0.00 |
| 2 | H18-O1-N2-C3 178°; N2-C3-N4-C5 11°; C3-N4-C5-C6 75°; C6 on C7 equatorial; C13 on C12 axial; C17 on C12 equatorial; C11 on C12 axial; C7 on C12 equatorial; C5 on C17 equatorial | 0.06 |
| 3 | H18-O1-N2-C3 -177°; N2-C3-N4-C5 -11°; C3-N4-C5-C6 -52°; C6 on C7 equatorial; C13 on C12 axial; C17 on C12 equatorial; C11 on C12 axial; C7 on C12 equatorial; C5 on C17 equatorial | 1.82 |
| 4 | H18-O1-N2-C3 179°; N2-C3-N4-C5 -13°; C3-N4-C5-C6 81° | 2.07 |
| 5 | H18-O1-N2-C3 179°; N2-C3-N4-C5 141°; C3-N4-C5-C6 66°; C6 on C7 equatorial; C13 on C12 axial; C17 on C12 equatorial; C11 on C12 axial; C7 on C12 equatorial; C5 on C17 equatorial | 2.84 |

### O/N=C/N[C@H]1C[C@H]2OCCC[C@@]23CCCN[C@@H]13

| conformer | shape | energy above the lowest (kcal/mol) |
| --- | --- | --- |
| 1 | H18-O1-N2-C3 180°; N2-C3-N4-C5 16°; C3-N4-C5-C6 155°; C6 on C7 equatorial; C13 on C12 axial; C17 on C12 equatorial; C11 on C12 axial; C7 on C12 equatorial; C5 on C17 axial | 0.00 |
| 2 | H18-O1-N2-C3 178°; N2-C3-N4-C5 -11°; C3-N4-C5-C6 81°; hydrogen bond N4-H···N16 2.05 Å | 1.59 |
| 3 | H18-O1-N2-C3 177°; N2-C3-N4-C5 -13°; C3-N4-C5-C6 74°; C6 on C7 equatorial; C13 on C12 axial; C17 on C12 equatorial; C11 on C12 axial; C7 on C12 equatorial; C5 on C17 axial | 2.03 |
| 4 | H18-O1-N2-C3 178°; N2-C3-N4-C5 -14°; C3-N4-C5-C6 126° | 2.72 |
| 5 | H18-O1-N2-C3 179°; N2-C3-N4-C5 140°; C3-N4-C5-C6 63°; C6 on C7 equatorial; C13 on C12 axial; C17 on C12 equatorial; C11 on C12 axial; C7 on C12 equatorial; C5 on C17 axial | 3.39 |

### O/N=C/N[C@H]1C[C@@H]2OCCC[C@@]23CCCN[C@H]13

| conformer | shape | energy above the lowest (kcal/mol) |
| --- | --- | --- |
| 1 | H18-O1-N2-C3 178°; N2-C3-N4-C5 10°; C3-N4-C5-C6 71°; C6 on C7 axial; C13 on C12 axial; C17 on C12 equatorial; C11 on C12 axial; C7 on C12 equatorial; C5 on C17 equatorial | 0.00 |
| 2 | H18-O1-N2-C3 -179°; N2-C3-N4-C5 -11°; C3-N4-C5-C6 -49°; C6 on C7 axial; C13 on C12 axial; C17 on C12 equatorial; C11 on C12 axial; C7 on C12 equatorial; C5 on C17 equatorial | 1.14 |
| 3 | H18-O1-N2-C3 180°; N2-C3-N4-C5 141°; C3-N4-C5-C6 167°; C6 on C7 axial; C13 on C12 axial; C17 on C12 equatorial; C11 on C12 axial; C7 on C12 equatorial; C5 on C17 equatorial | 1.17 |
| 4 | H18-O1-N2-C3 180°; N2-C3-N4-C5 -12°; C3-N4-C5-C6 78°; C6 on C7 axial; C13 on C12 axial; C17 on C12 equatorial; C11 on C12 axial; C7 on C12 equatorial; C5 on C17 equatorial | 1.30 |

### COC(=O)[C@]1(Br)[C@H](N)OC[C@@H]1OC(F)(F)F

| conformer | shape | energy above the lowest (kcal/mol) |
| --- | --- | --- |
| 1 | C1-O2-C3-O4 -1°; O2-C3-C5-Br6 73°; C5-C7-N8-H21 174°; C10-C11-O12-C13 103°; C11-O12-C13-F14 62°; hydrogen bond N8-H···O12 2.24 Å | 0.00 |
| 2 | C1-O2-C3-O4 -1°; O2-C3-C5-Br6 -81°; C5-C7-N8-H21 -51°; C10-C11-O12-C13 101°; C11-O12-C13-F14 64° | 0.50 |
| 3 | C1-O2-C3-O4 1°; O2-C3-C5-Br6 -18°; C5-C7-N8-H21 167°; C10-C11-O12-C13 93°; C11-O12-C13-F14 -57°; hydrogen bond N8-H···O4 2.26 Å | 0.67 |

### COC(=O)[C@]1(Br)[C@H](OC(F)(F)F)CO[C@H]1N

| conformer | shape | energy above the lowest (kcal/mol) |
| --- | --- | --- |
| 1 | C1-O2-C3-O4 -1°; O2-C3-C5-Br6 61°; C5-C7-O8-C9 148°; C7-O8-C9-F10 175°; O14-C15-N16-H24 49° | 0.00 |
| 2 | C1-O2-C3-O4 0°; O2-C3-C5-Br6 73°; C5-C7-O8-C9 148°; C7-O8-C9-F10 176°; O14-C15-N16-H24 -171° | 0.48 |
| 3 | C1-O2-C3-O4 0°; O2-C3-C5-Br6 -130°; C5-C7-O8-C9 148°; C7-O8-C9-F10 56°; O14-C15-N16-H24 52° | 0.71 |
| 4 | C1-O2-C3-O4 0°; O2-C3-C5-Br6 -102°; C5-C7-O8-C9 150°; C7-O8-C9-F10 -62°; O14-C15-N16-H24 -171° | 2.10 |
| 5 | C1-O2-C3-O4 0°; O2-C3-C5-Br6 76°; C5-C7-O8-C9 149°; C7-O8-C9-F10 56°; O14-C15-N16-H24 -56° | 2.70 |